# Proton affinities (computed, gas phase, 298.15 K, ±2 kJ/mol)

## CSC1CCCC1c1ccccc1

ion formed,atom,proton affinity (kJ/mol)
C[SH+]C1CCCC1c1ccccc1,S,881

## CC(=O)NN1CC(C#N)CC1=O

ion formed,atom,proton affinity (kJ/mol)
CC(=O)NN1CC(C#N)CC1=[OH+],O,865
CC(=[OH+])NN1CC(C#N)CC1=O,O,865
CC(=O)NN1CC(C#[NH+])CC1=O,N,785

## O=C(O)CC(O)CO

ion formed,atom,proton affinity (kJ/mol)
OCC(O)CC(O)=[OH+],O,862
O=C(O)CC([OH2+])CO,O,851
O=C([OH2+])CC(O)CO,O,791

## NC(=O)CC=CC(=O)CC(N)=O

ion formed,atom,proton affinity (kJ/mol)
NC(=O)CC=CC(=O)CC(N)=[OH+],O,935
NC(=O)CC(=O)C=CCC(N)=[OH+],O,935

## O=P(O)(O)OCF

ion formed,atom,proton affinity (kJ/mol)
OP(O)(=[OH+])OCF,O,836
O=P(O)([OH2+])OCF,O,703
O=P(O)(O)[OH+]CF,O,702

## CC(C)(CC(F)F)C1CCCCO1

ion formed,atom,proton affinity (kJ/mol)
CC(C)(CC(F)F)C1CCCC[OH+]1,O,862

## CC1NC(=O)NC1=O

ion formed,atom,proton affinity (kJ/mol)
CC1NC(=[OH+])NC1=O,O,836
CC1NC(=O)NC1=[OH+],O,816

## CC(C)c1cc(Cc2ccccc2)n[nH]1

ion formed,atom,proton affinity (kJ/mol)
CC(C)c1cc(Cc2ccccc2)[nH+][nH]1,N,957

## COc1cnncn1

ion formed,atom,proton affinity (kJ/mol)
COc1cn[nH+]cn1,N,913
COc1c[nH+]ncn1,N,886
COc1cnnc[nH+]1,N,840
C[OH+]c1cnncn1,O,696

## N#Cc1cccc(Cc2ccccc2)c1

ion formed,atom,proton affinity (kJ/mol)
[NH+]#Cc1cccc(Cc2ccccc2)c1,N,829

## C#CC1(F)CCNC1

ion formed,atom,proton affinity (kJ/mol)
C#CC1(F)CC[NH2+]C1,N,922